Enthalpies of isomers, computed (gas phase, 298.15 K)

C10H10O3S (±1 kJ/mol):

isomer: ΔH relative to the lowest isomer listed (kJ/mol)
O=C(O)[C@H]1CC[C@H](c2cccs2)C1=O: 0
O=C(O)[C@H]1CC[C@@H](c2cccs2)C1=O: 2

C10H12N6O2 (±3 kJ/mol):

COCNc1ccccc1NC(=O)c1nnn[nH]1: 0
CN[C@H](c1cccnn1)c1nc(C(=O)OC)n[nH]1: 14
NCc1c[nH]c(/C=N\O)c1NC(=O)c1ccn[nH]1: 27
CNc1c(/N=C(\O)c2nnno2)cnc(C)c1C: 101
CC(C)(C)/C(=N/c1nnc(O)o1)c1cncnn1: 111
C#C[C@]12CO[C@@H](C(=O)Nc3nnn[nH]3)[C@H]1CCN2: 155